Calculated proton affinity by substituent (isolated molecules, 298.15 K, ±0.5 kcal/mol):

substituent: molecule; product; proton affinity (kcal/mol)
chloro: CC(C)c1ccnc(Cl)n1; CC(C)c1ccnc(Cl)[nH+]1; 214.3
H: CC(C)c1ccncn1; CC(C)c1ccnc[nH+]1; 218.8
formyl: CC(C)c1ccnc(C=O)n1; CC(C)c1ccnc(C=O)[nH+]1; 219.8
methylthio: CSc1nccc(C(C)C)n1; CSc1nccc(C(C)C)[nH+]1; 224.0
methoxycarbonyl: COC(=O)c1nccc(C(C)C)n1; COC(=O)c1nccc(C(C)C)[nH+]1; 224.6
ethyl: CCc1nccc(C(C)C)n1; CCc1nccc(C(C)C)[nH+]1; 224.7
methoxy: COc1nccc(C(C)C)n1; COc1nccc(C(C)C)[nH+]1; 225.5
benzyl: CC(C)c1ccnc(Cc2ccccc2)n1; CC(C)c1ccnc(Cc2ccccc2)[nH+]1; 229.8
dimethylamino: CC(C)c1ccnc(N(C)C)n1; CC(C)c1ccnc(N(C)C)[nH+]1; 231.0
aminomethyl: CC(C)c1ccnc(CN)n1; CC(C)c1ccnc(CN)[nH+]1; 231.8